# Calculated electron affinities of radicals (gas phase, 298.15 K, ±0.4 kcal/mol)

| radical | anion | electron affinity (kcal/mol) |
| --- | --- | --- |
| [O]B(O)C(O)Cl | [O-]B(O)C(O)Cl | 90.1 |